**Bonds broken and formed, calculated (isolated molecules, 298.15 K, bond dissociation enthalpies in kcal/mol, ±0.5 kcal/mol)**

CC(=O)CC(C)=NO + chloromethane (CCl) -> CCC(=O)CC(C)=NO + hydrogen chloride (Cl)
Broken: C-H in CC(=O)CC(C)=NO 96.0, C-Cl in chloromethane (CCl) 83.6
Formed: C-C in CCC(=O)CC(C)=NO 84.3, H-Cl in hydrogen chloride (Cl) 103.0
ΔH = 179.6 - 187.3 = -7.7 kcal/mol

C#CC(C)CC(C)(C)C + hydrogen sulfide (S) -> CC(S)CC(C)(C)C + acetylene (C#C)
Broken: C-C in C#CC(C)CC(C)(C)C 121.9, S-H in hydrogen sulfide (S) 90.9
Formed: C-S in CC(S)CC(C)(C)C 71.5, C-H in acetylene (C#C) 133.2
ΔH = 212.8 - 204.7 = 8.1 kcal/mol

C=C=CC + chlorine (ClCl) -> chloromethane (CCl) + C=C=CCl
Broken: C-C in C=C=CC 80.0, Cl-Cl in chlorine (ClCl) 57.8
Formed: C-Cl in chloromethane (CCl) 83.6, C-Cl in C=C=CCl 70.9
ΔH = 137.8 - 154.5 = -16.7 kcal/mol

C=CCC(=O)CCO + hydrogen ([H][H]) -> propene (C=CC) + O=CCCO
Broken: C-C in C=CCC(=O)CCO 69.9, H-H in hydrogen ([H][H]) 104.1
Formed: C-H in propene (C=CC) 87.4, C-H in O=CCCO 90.0
ΔH = 174.0 - 177.4 = -3.4 kcal/mol